Reaction enthalpies from bond strengths (calculated, isolated molecules, 298.15 K, bond dissociation enthalpies in kcal/mol, ±0.5 kcal/mol)

O=[N+]([O-])c1ccc(-c2ccccc2)nn1 + OO → Oc1ccccc1 + O=[N+]([O-])c1ccc(O)nn1: ΔH -61.3 kcal/mol
  broken: C-C in O=[N+]([O-])c1ccc(-c2ccccc2)nn1 117.7, O-O in OO 50.1
  formed: C-O in Oc1ccccc1 111.3, C-O in O=[N+]([O-])c1ccc(O)nn1 117.8

COC(CC(F)F)OC + ClCl → FC(F)Cl + COC(CCl)OC: ΔH -15.9 kcal/mol
  broken: C-C in COC(CC(F)F)OC 96.8, Cl-Cl in ClCl 57.8
  formed: C-Cl in FC(F)Cl 86.2, C-Cl in COC(CCl)OC 84.3

N#CC1CC(C=O)CO1 + N → N#CC1CC(C(N)=O)CO1 + [H][H]: ΔH -6.5 kcal/mol
  broken: C-H in N#CC1CC(C=O)CO1 90.1, N-H in N 107.2
  formed: C-N in N#CC1CC(C(N)=O)CO1 99.7, H-H in [H][H] 104.1

CSCNC(=O)CS + C → CSC + CNC(=O)CS: ΔH 5.4 kcal/mol
  broken: S-C in CSCNC(=O)CS 67.1, C-H in C 104.7
  formed: S-C in CSC 72.8, C-H in CNC(=O)CS 93.6

C=C(C)CCCCl + Br → C=C(C)CBr + CCCl: ΔH 4.0 kcal/mol
  broken: C-C in C=C(C)CCCCl 76.4, Br-H in Br 87.2
  formed: C-Br in C=C(C)CBr 58.1, C-H in CCCl 101.5